## Computed enthalpies of homolysis (gas phase, 298.15 K, ±1.9 kJ/mol)

### CSCC=NCC(N)=O

| bond | radicals formed | enthalpy of homolysis (kJ/mol) |
| --- | --- | --- |
| C-S | methyl radical, [CH3] + NC(=O)CN=CC[S] | 315.4 |
| C-S | C[S] + [CH2]C=NCC(N)=O | 261.7 |
| C-C | [CH2]SC + [CH]=NCC(N)=O | 355.4 |
| C-N | CSCC=[N] + [CH2]C(N)=O | 309.4 |
| C-C | [CH2]N=CCSC + N[C]=O | 322.3 |
| C-N | CSCC=NC[C]=O + amino radical, [NH2] | 424.0 |
| C-H | [CH2]SCC=NCC(N)=O + hydrogen atom, [H] | 395.7 |
| C-H | CS[CH]C=NCC(N)=O + hydrogen atom, [H] | 349.5 |
| C-H | CSC[C]=NCC(N)=O + hydrogen atom, [H] | 416.6 |
| C-H | CSCC=N[CH]C(N)=O + hydrogen atom, [H] | 350.7 |
| N-H | CSCC=NCC([NH])=O + hydrogen atom, [H] | 484.0 |

### CSCC=NCC1CC1

| bond | radicals formed | enthalpy of homolysis (kJ/mol) |
| --- | --- | --- |
| C-S | methyl radical, [CH3] + [S]CC=NCC1CC1 | 315.7 |
| C-S | C[S] + [CH2]C=NCC1CC1 | 266.4 |
| C-C | [CH2]SC + [CH]=NCC1CC1 | 351.3 |
| C-N | CSCC=[N] + [CH2]C1CC1 | 308.4 |
| C-C | [CH2]N=CCSC + [CH]1CC1 | 366.8 |
| C-H | [CH2]SCC=NCC1CC1 + hydrogen atom, [H] | 394.7 |
| C-H | CS[CH]C=NCC1CC1 + hydrogen atom, [H] | 356.1 |
| C-H | CSC[C]=NCC1CC1 + hydrogen atom, [H] | 410.9 |
| C-H | CSCC=N[CH]C1CC1 + hydrogen atom, [H] | 350.0 |
| C-H | CSCC=NC[C]1CC1 + hydrogen atom, [H] | 450.4 |
| C-H | CSCC=NCC1[CH]C1 + hydrogen atom, [H] | 457.4 |

### CSCC=NCCN

| bond | radicals formed | enthalpy of homolysis (kJ/mol) |
| --- | --- | --- |
| C-S | methyl radical, [CH3] + NCCN=CC[S] | 314.2 |
| C-S | C[S] + [CH2]C=NCCN | 261.3 |
| C-C | [CH2]SC + [CH]=NCCN | 349.2 |
| C-N | CSCC=[N] + [CH2]CN | 321.5 |
| C-C | [CH2]N=CCSC + [CH2]N | 299.2 |
| C-N | [CH2]CN=CCSC + amino radical, [NH2] | 363.5 |
| C-H | [CH2]SCC=NCCN + hydrogen atom, [H] | 394.3 |
| C-H | CS[CH]C=NCCN + hydrogen atom, [H] | 349.8 |
| C-H | CSC[C]=NCCN + hydrogen atom, [H] | 411.8 |
| C-H | CSCC=N[CH]CN + hydrogen atom, [H] | 362.6 |
| C-H | CSCC=NC[CH]N + hydrogen atom, [H] | 385.1 |
| N-H | CSCC=NCC[NH] + hydrogen atom, [H] | 421.2 |

### CSCC=NCCO

| bond | radicals formed | enthalpy of homolysis (kJ/mol) |
| --- | --- | --- |
| C-S | methyl radical, [CH3] + OCCN=CC[S] | 314.5 |
| C-S | C[S] + [CH2]C=NCCO | 262.6 |
| C-C | [CH2]SC + [CH]=NCCO | 351.8 |
| C-N | CSCC=[N] + [CH2]CO | 325.2 |
| C-C | [CH2]N=CCSC + [CH2]O | 321.2 |
| C-O | [CH2]CN=CCSC + hydroxyl radical, [OH] | 403.3 |
| C-H | [CH2]SCC=NCCO + hydrogen atom, [H] | 394.6 |
| C-H | CS[CH]C=NCCO + hydrogen atom, [H] | 350.8 |
| C-H | CSC[C]=NCCO + hydrogen atom, [H] | 413.2 |
| C-H | CSCC=N[CH]CO + hydrogen atom, [H] | 361.6 |
| C-H | CSCC=NC[CH]O + hydrogen atom, [H] | 396.4 |
| O-H | CSCC=NCC[O] + hydrogen atom, [H] | 446.1 |

### CSCC=NCCl

| bond | radicals formed | enthalpy of homolysis (kJ/mol) |
| --- | --- | --- |
| C-S | methyl radical, [CH3] + [S]CC=NCCl | 316.8 |
| C-S | C[S] + [CH2]C=NCCl | 253.4 |
| C-C | [CH2]SC + [CH]=NCCl | 357.4 |
| C-N | CSCC=[N] + [CH2]Cl | 307.4 |
| C-Cl | [CH2]N=CCSC + chlorine atom, [Cl] | 300.6 |
| C-H | [CH2]SCC=NCCl + hydrogen atom, [H] | 396.6 |
| C-H | CS[CH]C=NCCl + hydrogen atom, [H] | 340.2 |
| C-H | CSC[C]=NCCl + hydrogen atom, [H] | 415.2 |
| C-H | CSCC=N[CH]Cl + hydrogen atom, [H] | 357.1 |

### CSCC=NCF

| bond | radicals formed | enthalpy of homolysis (kJ/mol) |
| --- | --- | --- |
| C-S | methyl radical, [CH3] + FCN=CC[S] | 313.4 |
| C-S | C[S] + [CH2]C=NCF | 262.1 |
| C-C | [CH2]SC + [CH]=NCF | 359.9 |
| C-N | CSCC=[N] + [CH2]F | 339.3 |
| C-F | [CH2]N=CCSC + fluorine atom, [F] | 436.4 |
| C-H | [CH2]SCC=NCF + hydrogen atom, [H] | 394.1 |
| C-H | CS[CH]C=NCF + hydrogen atom, [H] | 349.2 |
| C-H | CSC[C]=NCF + hydrogen atom, [H] | 422.5 |
| C-H | CSCC=N[CH]F + hydrogen atom, [H] | 357.0 |

### CSCC=NCS

| bond | radicals formed | enthalpy of homolysis (kJ/mol) |
| --- | --- | --- |
| C-S | methyl radical, [CH3] + [S]CC=NCS | 316.5 |
| C-S | C[S] + [CH2]C=NCS | 263.6 |
| C-C | [CH2]SC + [CH]=NCS | 355.1 |
| C-N | CSCC=[N] + [CH2]S | 290.3 |
| C-S | [CH2]N=CCSC + sulfanyl radical, [SH] | 263.0 |
| C-H | [CH2]SCC=NCS + hydrogen atom, [H] | 396.9 |
| C-H | CS[CH]C=NCS + hydrogen atom, [H] | 351.6 |
| C-H | CSC[C]=NCS + hydrogen atom, [H] | 414.2 |
| C-H | CSCC=N[CH]S + hydrogen atom, [H] | 347.7 |
| S-H | CSCC=NC[S] + hydrogen atom, [H] | 365.9 |

### CSCN=CCBr

| bond | radicals formed | enthalpy of homolysis (kJ/mol) |
| --- | --- | --- |
| C-S | methyl radical, [CH3] + [S]CN=CCBr | 312.4 |
| C-S | C[S] + [CH2]N=CCBr | 252.0 |
| C-N | [CH2]SC + [N]=CCBr | 288.9 |
| C-C | [CH]=NCSC + [CH2]Br | 376.0 |
| C-Br | [CH2]C=NCSC + bromine atom, [Br] | 244.2 |
| C-H | [CH2]SCN=CCBr + hydrogen atom, [H] | 396.3 |
| C-H | CS[CH]N=CCBr + hydrogen atom, [H] | 336.2 |
| C-H | CSCN=[C]CBr + hydrogen atom, [H] | 416.7 |
| C-H | CSCN=C[CH]Br + hydrogen atom, [H] | 369.5 |